**Weakest bonds (calculated, isolated molecules, 298.15 K, ±0.5 kcal/mol)**

molecule: weakest bond, bond dissociation enthalpy (kcal/mol)
O=[N+]([O-])OCCO: N-O, 40.8
CN(Cc1ccc(C(F)(F)F)cc1)[N+](=O)[O-]: N-N, 46.8